# Conformers of CC[C@@H]1CC[C@H](OC(F)(F)F)C1, calculated (gas phase, atoms numbered as in the SMILES, hydrogens last, machine-learned potential, ±0.1 kcal/mol)

conformer  shape                                                  relative energy (kcal/mol)
1          C1-C2-C3-C4 -177°; C5-C6-O7-C8 150°; C6-O7-C8-F9 -65°  0.00
2          C1-C2-C3-C4 -179°; C5-C6-O7-C8 91°; C6-O7-C8-F9 65°    0.25
3          C1-C2-C3-C4 -64°; C5-C6-O7-C8 88°; C6-O7-C8-F9 -176°   0.37
4          C1-C2-C3-C4 -62°; C5-C6-O7-C8 154°; C6-O7-C8-F9 -63°   0.45
5          C1-C2-C3-C4 67°; C5-C6-O7-C8 89°; C6-O7-C8-F9 65°      1.61